**Conformers, calculated (isolated molecules, atoms numbered as in the SMILES, hydrogens last, ±0.1 kcal/mol)**

C#Cc1c(NC)sc(CO)c1N(C)C

conformer  shape                                                                           energy above the lowest (kcal/mol)
1          C3-C4-N5-C6 159°; S7-C8-C9-O10 146°; C8-C9-O10-H22 42°; C8-C11-N12-C13 119°     0.00
2          C3-C4-N5-C6 160°; S7-C8-C9-O10 -87°; C8-C9-O10-H22 53°; C8-C11-N12-C13 127°     2.11
3          C3-C4-N5-C6 -160°; S7-C8-C9-O10 -69°; C8-C9-O10-H22 179°; C8-C11-N12-C13 -110°  2.53
4          C3-C4-N5-C6 -58°; S7-C8-C9-O10 -147°; C8-C9-O10-H22 -41°; C8-C11-N12-C13 111°   2.95

C#Cc1c(NCn2cncc2O)nnc(N)c1[Si](C)(C)CCN

conformer  shape                                                                                                                                                               energy above the lowest (kcal/mol)
1          C3-C4-N5-C6 -168°; C4-N5-C6-N7 66°; N5-C6-N7-C8 79°; C10-C11-O12-H30 -133°; N14-C15-N16-H31 0°; hydrogen bond O12-H···N13 1.84 Å; hydrogen bond N16-H···N23 2.19 Å  0.00
2          C3-C4-N5-C6 163°; C4-N5-C6-N7 -70°; N5-C6-N7-C8 102°; C10-C11-O12-H30 6°; N14-C15-N16-H31 -10°                                                                      6.50
3          C3-C4-N5-C6 -163°; C4-N5-C6-N7 69°; N5-C6-N7-C8 -102°; C10-C11-O12-H30 -8°; N14-C15-N16-H31 143°                                                                    6.78
4          C3-C4-N5-C6 166°; C4-N5-C6-N7 178°; N5-C6-N7-C8 -98°; C10-C11-O12-H30 -10°; N14-C15-N16-H31 14°                                                                     8.75
5          C3-C4-N5-C6 168°; C4-N5-C6-N7 178°; N5-C6-N7-C8 120°; C10-C11-O12-H30 -145°; N14-C15-N16-H31 10°                                                                    9.25

C#Cc1c(O)c(F)cc(F)c1C(=O)COCC

conformer  shape                                                                                                     energy above the lowest (kcal/mol)
1          C3-C4-O5-H19 0°; C9-C11-C12-O13 139°; C11-C12-C14-O15 -33°; C12-C14-O15-C16 171°; C14-O15-C16-C17 -179°   0.00
2          C3-C4-O5-H19 0°; C9-C11-C12-O13 156°; C11-C12-C14-O15 -169°; C12-C14-O15-C16 74°; C14-O15-C16-C17 180°    0.77
3          C3-C4-O5-H19 0°; C9-C11-C12-O13 -125°; C11-C12-C14-O15 -179°; C12-C14-O15-C16 76°; C14-O15-C16-C17 -179°  0.98
4          C3-C4-O5-H19 0°; C9-C11-C12-O13 140°; C11-C12-C14-O15 -34°; C12-C14-O15-C16 159°; C14-O15-C16-C17 70°     1.00
5          C3-C4-O5-H19 0°; C9-C11-C12-O13 139°; C11-C12-C14-O15 -36°; C12-C14-O15-C16 177°; C14-O15-C16-C17 -77°    1.24

C#Cc1c(O)c(S)cc(S(N)(=O)=O)c1Sc1ccccc1

conformer  shape                                                                                                energy above the lowest (kcal/mol)
1          C3-C4-O5-H23 0°; C4-C6-S7-H24 0°; C8-C9-S10-N11 119°; C9-S10-N11-H26 -130°; C9-C14-S15-C16 119°      0.00
2          C3-C4-O5-H23 0°; C4-C6-S7-H24 -1°; C8-C9-S10-N11 -118°; C9-S10-N11-H26 -98°; C9-C14-S15-C16 88°      1.95
3          C3-C4-O5-H23 -1°; C4-C6-S7-H24 1°; C8-C9-S10-N11 95°; C9-S10-N11-H26 -127°; C9-C14-S15-C16 62°       2.29
4          C3-C4-O5-H23 -176°; C4-C6-S7-H24 86°; C8-C9-S10-N11 118°; C9-S10-N11-H26 -132°; C9-C14-S15-C16 121°  2.39
5          C3-C4-O5-H23 0°; C4-C6-S7-H24 -1°; C8-C9-S10-N11 4°; C9-S10-N11-H26 116°; C9-C14-S15-C16 -116°       2.89